Computed geometry (gas phase, Å, at the energy minimum):

CC(=S)OCC(F)(F)F, C4H5F3OS:

Rotational constants (GHz): 2.713, 0.704, 0.624

14
C4H5F3OS
H -0.924 -2.604 -0.042
H -0.947 1.544 0.500
S -1.586 0.198 -1.964
F 1.020 2.775 1.628
H 0.489 -2.463 -1.077
F 2.233 1.062 1.127
H -1.129 -2.604 -1.810
C -0.690 -0.704 -0.951
C 0.050 1.186 0.247
C -0.562 -2.193 -0.983
H 0.403 1.705 -0.641
C 0.990 1.460 1.395
O 0.051 -0.216 0.054
F 0.602 0.854 2.517

NC(=O)c1nc(C(=O)Nc2cc(Cl)c3ccoc3c2)n[nH]1, C12H8ClN5O3:

Rotational constants (GHz): 0.804, 0.102, 0.090

29
C12H8ClN5O3
N -1.779 2.081 -0.779
C -1.066 1.254 -1.537
H 3.968 -4.639 2.828
O 2.888 -3.370 1.601
Cl 0.706 -0.871 5.285
O -3.416 4.025 -4.013
C 0.968 -1.158 3.603
C -2.634 3.099 -4.130
C 0.525 -0.620 1.282
H -2.506 2.964 -6.152
O 0.477 -0.536 -1.657
C 0.318 -0.393 2.658
C -0.171 0.209 -0.953
N -2.192 2.572 -5.284
C 1.840 -2.167 3.198
H -0.357 0.388 2.979
H 1.551 -1.796 -0.215
N -1.218 1.437 -2.871
H 2.806 -3.307 4.895
C 3.268 -3.825 2.836
N -0.187 0.216 0.409
H -1.535 1.812 -5.265
C 2.013 -2.354 1.825
N -2.416 2.828 -1.688
C 1.387 -1.617 0.833
C 2.675 -3.144 3.841
H -3.050 3.568 -1.434
C -2.075 2.437 -2.924
H -0.788 0.907 0.830

C#CC[P@H]c1ccc(N)cc1, C9H10NP:

Rotational constants (GHz): 1.779, 0.590, 0.494

21
C9H10NP
N 0.279 -1.496 3.329
H 1.653 -1.807 -1.004
H -0.859 -0.520 -3.058
H 0.945 2.096 -1.933
H 0.887 -2.262 3.562
C 0.801 0.108 -0.530
C 1.038 -1.730 1.040
H 0.232 -0.819 4.071
C 0.096 0.356 1.777
C 1.200 -1.198 -0.231
C -2.591 1.691 -1.500
C 0.247 0.875 0.501
H -0.071 1.888 0.301
H -0.634 0.976 -3.945
C -0.673 0.548 -2.942
C 0.486 -0.955 2.062
H -3.355 2.143 -0.918
P 1.044 0.718 -2.221
C -1.735 1.167 -2.168
H -0.334 0.966 2.561
H 1.348 -2.746 1.247